Enthalpies of homolysis, calculated (gas phase, 298.15 K, machine-learned potential, ±0.02 eV):

**CSc1cc(C#N)on1**

| bond | radicals formed | enthalpy of homolysis (eV) |
| --- | --- | --- |
| C-S | [CH3] + N#Cc1cc([S])no1 | 3.214 |
| C-S | C[S] + N#Cc1c[c]no1 | 4.029 |
| C-H | [CH2]Sc1cc(C#N)on1 + [H] | 4.180 |
| C-H | CSc1[c]c(C#N)on1 + [H] | 5.326 |
| C-C | CSc1c[c]on1 + [C]#N | 5.801 |

**CSc1cc(O)no1**

| bond | radicals formed | enthalpy of homolysis (eV) |
| --- | --- | --- |
| C-S | [CH3] + Oc1cc([S])on1 | 2.874 |
| O-H | CSc1cc([O])no1 + [H] | 3.985 |
| C-S | C[S] + Oc1c[c]on1 | 4.007 |
| C-H | [CH2]Sc1cc(O)no1 + [H] | 4.151 |
| C-O | CSc1c[c]no1 + [OH] | 5.071 |
| C-H | CSc1[c]c(O)no1 + [H] | 5.314 |

**Cc1cc(C(C)C)no1**

| bond | radicals formed | enthalpy of homolysis (eV) |
| --- | --- | --- |
| C-C | C[CH]c1cc(C)on1 + [CH3] | 3.442 |
| C-H | C[C](C)c1cc(C)on1 + [H] | 3.808 |
| C-H | [CH2]c1cc(C(C)C)no1 + [H] | 3.906 |
| C-H | [CH2]C(C)c1cc(C)on1 + [H] | 4.426 |
| C-C | Cc1c[c]no1 + C[CH]C | 4.646 |
| C-C | [CH3] + CC(C)c1c[c]on1 | 4.852 |
| C-H | Cc1[c]c(C(C)C)no1 + [H] | 5.231 |

**Cc1cc(C(C)C)on1**

| bond | radicals formed | enthalpy of homolysis (eV) |
| --- | --- | --- |
| C-C | C[CH]c1cc(C)no1 + [CH3] | 3.301 |
| C-H | C[C](C)c1cc(C)no1 + [H] | 3.663 |
| C-H | [CH2]c1cc(C(C)C)on1 + [H] | 4.031 |
| C-H | [CH2]C(C)c1cc(C)no1 + [H] | 4.426 |
| C-C | Cc1c[c]on1 + C[CH]C | 4.745 |
| C-C | [CH3] + CC(C)c1c[c]no1 | 4.748 |
| C-H | Cc1[c]c(C(C)C)on1 + [H] | 5.220 |

**Cc1cc(C2CC2)no1**

| bond | radicals formed | enthalpy of homolysis (eV) |
| --- | --- | --- |
| C-H | [CH2]c1cc(C2CC2)no1 + [H] | 3.893 |
| C-H | Cc1cc([C]2CC2)no1 + [H] | 4.409 |
| C-H | Cc1cc(C2[CH]C2)no1 + [H] | 4.706 |
| C-C | [CH3] + [c]1cc(C2CC2)no1 | 4.844 |
| C-C | Cc1c[c]no1 + [CH]1CC1 | 5.119 |
| C-H | Cc1[c]c(C2CC2)no1 + [H] | 5.216 |

**Cc1cc(C2CC2)on1**

| bond | radicals formed | enthalpy of homolysis (eV) |
| --- | --- | --- |
| C-H | [CH2]c1cc(C2CC2)on1 + [H] | 4.008 |
| C-H | Cc1cc([C]2CC2)on1 + [H] | 4.264 |
| C-C | [CH3] + [c]1cc(C2CC2)on1 | 4.708 |
| C-H | Cc1cc(C2[CH]C2)on1 + [H] | 4.715 |
| C-C | Cc1c[c]on1 + [CH]1CC1 | 5.212 |
| C-H | Cc1[c]c(C2CC2)on1 + [H] | 5.231 |